**Torsional profiles, computed (gas phase, the rest relaxed at each angle, atoms numbered as in the SMILES, hydrogens last, ±0.4 kJ/mol)**

CC(=O)/N=C/C=O:

C1-C2-N4-C5 angle (degrees): relative energy (kJ/mol)
-120: 0
-60: 9
0: 23
60: 9
120: 0
180: 7

CCC1C=COC=C1:

C1-C2-C3-C4 angle (degrees): relative energy (kJ/mol)
-120: 14
-60: 0
0: 20
60: 0
120: 14
180: 1

CCc1cncs1:

-120: 0
-60: 4
0: 1
60: 4
120: 0
180: 6

CON1CCCO1:

C1-O2-N3-C4 angle (degrees): relative energy (kJ/mol)
-120: 10
-60: 31
0: 54
60: 31
120: 10
180: 1

C=C(Br)[C@@H]1CO1:

C1-C2-C4-C5 angle (degrees): relative energy (kJ/mol)
-120: 9
-60: 13
0: 14
60: 1
120: 12
180: 7

CS(=O)(=O)C=N:

C1-S2-C5-N6 angle (degrees): relative energy (kJ/mol)
-120: 0
-60: 14
0: 13
60: 14
120: 0
180: 16